Calculated deprotonation enthalpies (isolated molecules, 298.15 K, ±1.9 kJ/mol)

[N-]=[N+]=NC=CCC(=O)O

ion formed	atom	deprotonation enthalpy (kJ/mol)
[N-]=[N+]=NC=CCC(=O)[O-]	O	1420
[N-]=[N+]=NC=C[CH-]C(=O)O	C	1452

Cc1cc(CN)on1

ion formed	atom	deprotonation enthalpy (kJ/mol)
Cc1cc(C[NH-])on1	N	1614

O=[N+]([O-])C1CSC1F

ion formed	atom	deprotonation enthalpy (kJ/mol)
O=[N+]([O-])[C-]1CSC1F	C	1422

O=CCCC(=O)C1CC1

ion formed	atom	deprotonation enthalpy (kJ/mol)
O=C[CH-]CC(=O)C1CC1	C	1480
O=CC[CH-]C(=O)C1CC1	C	1488
O=CCCC(=O)[C-]1CC1	C	1564

CCC(=O)NCF

ion formed	atom	deprotonation enthalpy (kJ/mol)
CCC(=O)[N-]CF	N	1474
C[CH-]C(=O)NCF	C	1547